## Conformers of OCC[C@@H](O[C@H]1N[C@@H]2CC[C@@H]2O1)c1ncncn1, calculated (isolated molecules, atoms numbered as in the SMILES, hydrogens last, from a machine-learned potential, ±0.1 kcal/mol)

{"conformer": "1", "shape": "H19-O1-C2-C3 45°; O1-C2-C3-C4 -75°; C2-C3-C4-O5 56°; C3-C4-O5-C6 -161°; C4-O5-C6-N7 -177°; hydrogen bond O1-H···O5 2.00 Å", "relative_energy_kcal_per_mol": 0.00}
{"conformer": "2", "shape": "H19-O1-C2-C3 -177°; O1-C2-C3-C4 61°; C2-C3-C4-O5 60°; C3-C4-O5-C6 -160°; C4-O5-C6-N7 -179°", "relative_energy_kcal_per_mol": 0.81}
{"conformer": "3", "shape": "H19-O1-C2-C3 -47°; O1-C2-C3-C4 71°; C2-C3-C4-O5 -58°; C3-C4-O5-C6 -151°; C4-O5-C6-N7 -49°; hydrogen bond O1-H···O5 2.01 Å", "relative_energy_kcal_per_mol": 1.60}
{"conformer": "4", "shape": "H19-O1-C2-C3 67°; O1-C2-C3-C4 177°; C2-C3-C4-O5 63°; C3-C4-O5-C6 -160°; C4-O5-C6-N7 -176°", "relative_energy_kcal_per_mol": 1.95}
{"conformer": "5", "shape": "H19-O1-C2-C3 -63°; O1-C2-C3-C4 -180°; C2-C3-C4-O5 62°; C3-C4-O5-C6 -160°; C4-O5-C6-N7 -176°", "relative_energy_kcal_per_mol": 1.98}